Distorted molecules: calculated positions (nm) and forces (kJ/mol/nm, ±9); atoms in the order of the SMILES, hydrogens last

# C=C(CCO)CO/C=C\C#N

Energy above the relaxed shape: 37.9 kJ/mol

atom x y z Fx Fy Fz
C1 0.0837 0.1476 0.0720 1544 -362 2342
C2 -0.0232 0.1013 0.0109 -75 -102 439
C3 -0.0624 0.1461 -0.1239 170 -453 -766
C4 -0.0345 0.0413 -0.2354 -1428 559 -186
O5 0.1001 0.0274 -0.2636 528 18 -118
C6 -0.1168 0.0053 0.0772 894 -1586 -648
O7 -0.0893 -0.0240 0.2133 781 -455 641
C8 0.0006 -0.1195 0.2479 -2796 2383 2424
C9 0.0748 -0.1966 0.1768 3368 -2917 -1328
C10 0.0977 -0.1943 0.0362 -489 -75 1126
N11 0.1139 -0.1983 -0.0773 318 -13 -1105
H12 0.1529 0.2177 0.0269 -205 -15 -119
H13 0.1132 0.1123 0.1774 -555 570 -1693
H14 -0.0092 0.2380 -0.1483 -1 -56 -102
H15 -0.1682 0.1681 -0.1220 -458 105 -213
H16 -0.0829 -0.0555 -0.2123 253 313 59
H17 -0.0845 0.0785 -0.3268 236 -136 309
H18 0.1320 -0.0465 -0.2118 222 -228 130
H19 -0.1210 -0.0914 0.0192 -131 899 439
H20 -0.2133 0.0474 0.0811 -1205 440 -131
H21 0.0015 -0.1327 0.3577 -83 228 -786
H22 0.1408 -0.2691 0.2329 -888 882 -712

# C=CCCO[SiH2]C(C)C

Energy above the relaxed shape: 30.2 kJ/mol

atom x y z Fx Fy Fz
C1 -0.3548 0.0410 0.2273 295 -565 1555
C2 -0.2288 0.0622 0.1869 -1643 761 -1777
C3 -0.1074 0.0386 0.2657 676 334 -227
C4 -0.0154 -0.0590 0.1966 896 144 -318
O5 0.0296 -0.0037 0.0714 -434 -74 747
Si6 0.1286 -0.0849 -0.0299 216 1056 -393
C7 0.1623 0.0301 -0.1782 -1070 -73 1183
C8 0.2506 -0.0417 -0.2747 731 1262 -2048
C9 0.0290 0.0710 -0.2443 72 1666 1017
H10 -0.3731 0.0045 0.3314 132 257 -924
H11 -0.4436 0.0555 0.1679 169 157 -228
H12 -0.2197 0.1033 0.0827 320 -498 1055
H13 -0.0527 0.1330 0.2773 -43 -152 134
H14 -0.1321 -0.0010 0.3628 -106 -58 418
H15 -0.0666 -0.1522 0.1786 -307 -397 -146
H16 0.0716 -0.0820 0.2602 -150 173 -141
H17 0.0643 -0.2080 -0.0750 -94 -374 -134
H18 0.2538 -0.1156 0.0412 164 -189 24
H19 0.2110 0.1215 -0.1406 -23 -318 -57
H20 0.2740 0.0308 -0.3616 -329 -1181 963
H21 0.2034 -0.1307 -0.3168 54 41 24
H22 0.3469 -0.0673 -0.2334 257 -250 214
H23 -0.0391 0.1240 -0.1701 811 -609 -831
H24 -0.0236 -0.0146 -0.2800 -372 -569 -449
H25 0.0491 0.1427 -0.3270 -225 -544 340

# CSC(=O)C(=O)CF

Energy above the relaxed shape: 108.9 kJ/mol

atom x y z Fx Fy Fz
C1 -0.1744 0.0626 0.2033 73 -3 -49
S2 -0.1714 0.0598 0.0234 -1136 388 -236
C3 -0.0072 0.0027 0.0055 -9863 3241 -12352
O4 0.0603 -0.0195 0.0850 11160 -3677 13317
C5 0.0352 -0.0142 -0.1407 -364 113 -638
O6 -0.0406 0.0098 -0.2309 72 -21 -116
C7 0.1770 -0.0627 -0.1587 3 -18 -48
F8 0.2066 -0.0738 -0.2916 9 -5 54
H9 -0.1556 -0.0369 0.2423 -18 -19 50
H10 -0.2738 0.0961 0.2318 34 -14 5
H11 -0.0994 0.1315 0.2410 -13 12 34
H12 0.2457 0.0074 -0.1112 29 12 -5
H13 0.1885 -0.1597 -0.1101 15 -7 -12

# N=C(CF)CC(F)F

Energy above the relaxed shape: 204.5 kJ/mol

atom x y z Fx Fy Fz
N1 -0.1789 0.0816 0.0065 2458 -3835 -444
C2 -0.0700 0.0008 0.0213 -2987 2494 2084
C3 -0.0653 -0.1482 0.0506 -4202 3249 -4782
F4 -0.1941 -0.1860 0.0187 -1169 -1137 403
C5 0.0586 0.0653 0.0442 1988 1619 2546
C6 0.1205 0.0830 -0.0862 -2235 6562 -806
F7 0.1520 -0.0203 -0.1440 547 -7204 -3353
F8 0.2361 0.1446 -0.0766 2553 2370 1082
H9 -0.2601 0.0167 -0.0119 792 745 424
H10 -0.0456 -0.1745 0.1421 1202 -968 5001
H11 -0.0119 -0.1983 -0.0190 2441 -1327 -1834
H12 0.0613 0.1700 0.0959 -689 -1821 -978
H13 0.1348 0.0051 0.1049 -1169 355 -660
H14 0.0578 0.1504 -0.1584 472 -1104 1317